## Acidities of O=C1CCC(Cl)CC1Cc1ccccc1 (calculated, gas phase, 298.15 K, from a machine-learned potential, ±3 kJ/mol)

{"ion_formed": "O=C1CCC(Cl)C[C-]1Cc1ccccc1", "atom": "C", "deprotonation_enthalpy_kj_per_mol": 1479.5}
{"ion_formed": "O=C1[CH-]CC(Cl)CC1Cc1ccccc1", "atom": "C", "deprotonation_enthalpy_kj_per_mol": 1487.2}